Geometry of N#CC/C=C/[C@H]1C[C@H]1C1CCC1, C11H15N, computed (gas phase, Å, at the energy minimum)

Rotational constants (GHz): 1.326, 0.513, 0.421

27
C11H15N
C -3.02 -0.24 -2.29
H 3.97 1.47 -0.06
H 3.50 -0.00 -0.92
H 3.21 -0.99 1.37
C 1.31 0.01 0.60
H 0.38 1.05 2.26
H 2.86 0.63 2.01
H 1.33 1.17 -1.35
H -1.94 0.78 1.61
H -4.02 -0.67 -2.31
C -2.10 -1.21 -2.88
H -3.29 0.90 -0.43
C 0.20 0.24 1.57
C 3.21 0.70 -0.15
N -1.36 -1.98 -3.32
H 1.56 2.12 0.13
C -2.64 0.16 -0.89
C 1.74 1.16 -0.34
C -0.61 -0.91 2.10
H -0.97 -1.07 -0.68
H 1.13 -0.90 0.01
C 2.76 -0.02 1.14
H -0.92 -0.90 3.13
H -3.04 0.64 -2.94
H -0.39 -1.89 1.70
C -1.25 0.08 1.16
C -1.60 -0.33 -0.21